Computed conformers of CN(C)CS[C@]1(O)C[C@H]2C[C@@]2(S(C)(=O)=O)[C@H](B(O)O)C1 (gas phase, atoms numbered as in the SMILES, hydrogens last, from a machine-learned potential, ±0.4 kJ/mol)

| conformer | shape | ΔE (kJ/mol) |
| --- | --- | --- |
| 1 | C1-N2-C4-S5 68°; N2-C4-S5-C6 85°; C4-S5-C6-O7 59°; S5-C6-O7-H29 52°; C10-C11-S12-C13 -135° | 0.00 |
| 2 | C1-N2-C4-S5 -68°; N2-C4-S5-C6 -56°; C4-S5-C6-O7 -15°; S5-C6-O7-H29 59°; C10-C11-S12-C13 65°; hydrogen bond O7-H···N2 1.97 Å | 2.36 |
| 3 | C1-N2-C4-S5 77°; N2-C4-S5-C6 -159°; C4-S5-C6-O7 -166°; S5-C6-O7-H29 55°; C10-C11-S12-C13 -135° | 17.77 |
| 4 | C1-N2-C4-S5 -61°; N2-C4-S5-C6 -128°; C4-S5-C6-O7 -51°; S5-C6-O7-H29 -53°; C10-C11-S12-C13 70° | 20.93 |
| 5 | C1-N2-C4-S5 -63°; N2-C4-S5-C6 -162°; C4-S5-C6-O7 74°; S5-C6-O7-H29 -54°; C10-C11-S12-C13 -135° | 26.54 |